Bond dissociation enthalpies (calculated, isolated molecules, 298.15 K, from a machine-learned potential, ±0.5 kcal/mol):

COC(=O)C1=CC2CCC1C2:

| bond | radicals formed | bond dissociation enthalpy (kcal/mol) |
| --- | --- | --- |
| C-O | methyl radical, [CH3] + [O]C(=O)C1=CC2CCC1C2 | 87.3 |
| C-H | [CH2]OC(=O)C1=CC2CCC1C2 + hydrogen atom, [H] | 98.8 |
| C-H | COC(=O)C1=CC2[CH]CC1C2 + hydrogen atom, [H] | 99.1 |
| C-O | methoxy radical, C[O] + O=[C]C1=CC2CCC1C2 | 99.3 |
| C-H | COC(=O)C1=CC2C[CH]C1C2 + hydrogen atom, [H] | 99.6 |
| C-H | COC(=O)C1=CC2[CH]C1CC2 + hydrogen atom, [H] | 105.2 |
| C-H | COC(=O)C1=C[C]2CCC1C2 + hydrogen atom, [H] | 108.4 |
| C-H | COC(=O)C1=CC2CC[C]1C2 + hydrogen atom, [H] | 109.8 |
| C-C | CO[C]=O + [C]1=CC2CCC1C2 | 110.5 |
| C-H | COC(=O)C1=[C]C2CCC1C2 + hydrogen atom, [H] | 114.8 |

ClC1=CC2CCC1C2:

| bond | radicals formed | bond dissociation enthalpy (kcal/mol) |
| --- | --- | --- |
| C-H | ClC1=CC2[CH]CC1C2 + hydrogen atom, [H] | 99.5 |
| C-Cl | chlorine atom, [Cl] + [C]1=CC2CCC1C2 | 99.6 |
| C-H | ClC1=CC2C[CH]C1C2 + hydrogen atom, [H] | 99.7 |
| C-H | ClC1=CC2[CH]C1CC2 + hydrogen atom, [H] | 104.8 |
| C-H | ClC1=C[C]2CCC1C2 + hydrogen atom, [H] | 108.0 |
| C-H | ClC1=CC2CC[C]1C2 + hydrogen atom, [H] | 109.3 |
| C-H | ClC1=[C]C2CCC1C2 + hydrogen atom, [H] | 116.0 |

Clc1ccc(C2=CC3CCC2C3)cc1:

| bond | radicals formed | bond dissociation enthalpy (kcal/mol) |
| --- | --- | --- |
| C-Cl | chlorine atom, [Cl] + [c]1ccc(C2=CC3CCC2C3)cc1 | 97.3 |
| C-H | Clc1ccc(C2=CC3[CH]CC2C3)cc1 + hydrogen atom, [H] | 99.1 |
| C-H | Clc1ccc(C2=CC3C[CH]C2C3)cc1 + hydrogen atom, [H] | 99.5 |
| C-H | Clc1ccc(C2=CC3[CH]C2CC3)cc1 + hydrogen atom, [H] | 104.7 |
| C-H | Clc1ccc(C2=CC3CC[C]2C3)cc1 + hydrogen atom, [H] | 107.8 |
| C-H | Clc1ccc(C2=C[C]3CCC2C3)cc1 + hydrogen atom, [H] | 108.0 |
| C-H | Clc1c[c]c(C2=CC3CCC2C3)cc1 + hydrogen atom, [H] | 112.5 |
| C-H | Clc1ccc(C2=[C]C3CCC2C3)cc1 + hydrogen atom, [H] | 113.8 |
| C-H | Clc1[c]cc(C2=CC3CCC2C3)cc1 + hydrogen atom, [H] | 114.3 |
| C-C | Clc1cc[c]cc1 + [C]1=CC2CCC1C2 | 122.4 |